# Vibrations (calculated, isolated molecules, harmonic)

## O=[N+]([O-])c1nccnn1, C3H2N4O2

Vibrational wavenumbers, cm⁻¹: 32, 130, 238, 340, 380, 391, 589, 631, 741, 755, 821, 876, 896, 1010, 1019, 1068, 1108, 1180, 1255, 1378, 1416, 1446, 1568, 1599, 1623, 3198, 3220
Zero-point energy: 41.3 kcal/mol
Entropy at 298.15 K (vibrations below 60 cm^-1 counted as 60): 349.6 J/(mol K)
Rotational constants (GHz): 4.222, 1.336, 1.113

## CS[C@H]1CC[C@](C(C)C)([N+](=O)[O-])[C@H](C(C)=O)N1, C11H20N2O3S

Vibrational wavenumbers, cm⁻¹: 44, 53, 65, 84, 106, 110, 138, 153, 169, 172, 199, 209, 217, 235, 237, 249, 304, 308, 337, 363, 380, 396, 422, 440, 480, 509, 541, 560, 589, 606, 630, 716, 740, 750, 761, 814, 850, 894, 899, 931, 945, 951, 972, 973, 981, 994, 1019, 1032, 1066, 1088, 1099, 1114, 1164, 1183, 1204, 1224, 1240, 1250, 1264, 1306, 1313, 1339, 1354, 1359, 1373, 1381, 1391, 1394, 1398, 1409, 1414, 1433, 1473, 1477, 1478, 1485, 1491, 1492, 1494, 1503, 1507, 1517, 1522, 1601, 1765, 2999, 3032, 3033, 3042, 3046, 3064, 3072, 3076, 3089, 3112, 3113, 3118, 3122, 3124, 3126, 3137, 3144, 3145, 3176, 3550
Zero-point energy: 196.4 kcal/mol
Entropy at 298.15 K (vibrations below 60 cm^-1 counted as 60): 573.5 J/(mol K)
Rotational constants (GHz): 0.570, 0.369, 0.329